Reaction enthalpies from bond strengths, calculated (gas phase, 298.15 K, bond dissociation enthalpies in kJ/mol, ±2 kJ/mol):

CN(C)CC=CCl + CCl → CN(C)C + ClC=CCCl
Broken: N-C in CN(C)CC=CCl 266.1, C-Cl in CCl 349.7
Formed: N-C in CN(C)C 329.9, C-Cl in ClC=CCCl 281.9
ΔH = 615.8 - 611.8 = 4.0 kJ/mol

CN(C)CC=CN[N+](=O)[O-] + Cl → O=[N+]([O-])NC=CCCl + CNC
Broken: C-N in CN(C)CC=CN[N+](=O)[O-] 281.6, Cl-H in Cl 431.1
Formed: C-Cl in O=[N+]([O-])NC=CCCl 281.3, N-H in CNC 392.6
ΔH = 712.7 - 673.9 = 38.8 kJ/mol